Calculated conformers of CC(C)(C)c1cc(/N=N/c2ncc[nH]2)c[nH]1 (isolated molecules, atoms numbered as in the SMILES, hydrogens last, machine-learned potential, ±0.1 kcal/mol)

conformer	shape	energy above the lowest (kcal/mol)
1	C1-C2-C5-C6 0°; C6-C7-N8-N9 0°; N8-N9-C10-N11 180°	0.00
2	C1-C2-C5-C6 -180°; C6-C7-N8-N9 0°; N8-N9-C10-N11 180°	0.85
3	C1-C2-C5-C6 5°; C6-C7-N8-N9 180°; N8-N9-C10-N11 179°	1.37
4	C1-C2-C5-C6 -180°; C6-C7-N8-N9 0°; N8-N9-C10-N11 0°	3.95